Molecules relaxed and distorted: calculated positions (Å); atoms in the order of the SMILES, hydrogens last

CP(C)C[C@@H](CO)B(O)O:

Relaxed:
atom x y z
C1 1.004 0.957 -2.257
P2 0.707 -0.670 -1.467
C3 -0.366 -1.447 -2.730
C4 -0.564 -0.217 -0.219
C5 -0.023 0.547 1.000
C6 -1.184 0.999 1.872
O7 -1.882 -0.169 2.296
B8 1.056 -0.227 1.882
O9 1.189 0.163 3.185
O10 1.888 -1.203 1.431
H11 0.066 1.433 -2.547
H12 1.625 0.824 -3.141
H13 1.539 1.613 -1.571
H14 -0.750 -2.392 -2.348
H15 0.215 -1.656 -3.628
H16 -1.206 -0.800 -2.990
H17 -1.347 0.372 -0.710
H18 -1.029 -1.146 0.115
H19 0.467 1.465 0.649
H20 -1.857 1.647 1.300
H21 -0.807 1.554 2.732
H22 -2.430 0.060 3.046
H23 1.887 -0.332 3.618
H24 1.803 -1.375 0.482

1.722 eV higher:
atom x y z
C1 1.004 0.957 -2.257
P2 0.707 -0.670 -1.467
C3 -0.366 -1.447 -2.730
C4 -0.424 0.063 -0.319
C5 -0.023 0.547 1.000
C6 -1.184 0.999 1.872
O7 -1.882 -0.169 2.296
B8 1.056 -0.227 1.882
O9 1.189 0.163 3.185
O10 1.888 -1.203 1.431
H11 0.066 1.433 -2.547
H12 1.625 0.824 -3.141
H13 1.539 1.613 -1.571
H14 -0.750 -2.392 -2.348
H15 0.215 -1.656 -3.628
H16 -1.206 -0.800 -2.990
H17 -1.347 0.372 -0.710
H18 -1.029 -1.146 0.115
H19 0.467 1.465 0.649
H20 -1.857 1.647 1.300
H21 -0.807 1.554 2.732
H22 -2.430 0.060 3.046
H23 1.887 -0.332 3.618
H24 1.803 -1.375 0.482

C#CC/C=C/C=N/C#CC:

6.877 eV higher:
atom x y z
C1 2.070 3.943 0.372
C2 1.627 3.586 -0.770
C3 0.716 2.817 -1.817
C4 0.095 1.724 -1.512
C5 0.277 1.080 -0.266
C6 -0.146 -0.528 -0.108
N7 0.049 -0.893 1.109
C8 -0.583 -2.113 1.033
C9 -0.991 -3.050 1.443
C10 -1.538 -4.531 1.800
H11 2.864 4.489 0.983
H12 1.318 2.691 -2.780
H13 -0.186 3.720 -2.213
H14 -0.546 1.063 -2.297
H15 0.864 1.325 0.375
H16 -0.878 -0.699 -0.960
H17 -2.240 -4.702 0.887
H18 -0.781 -5.360 1.616
H19 -1.974 -4.362 2.861

Relaxed:
atom x y z
C1 2.148 4.086 0.152
C2 1.508 3.590 -0.740
C3 0.730 2.975 -1.811
C4 0.185 1.616 -1.479
C5 0.359 0.972 -0.319
C6 -0.211 -0.339 -0.093
N7 -0.041 -0.942 1.031
C8 -0.591 -2.160 1.194
C9 -1.042 -3.255 1.440
C10 -1.585 -4.579 1.728
H11 2.711 4.529 0.935
H12 1.351 2.900 -2.708
H13 -0.097 3.637 -2.077
H14 -0.395 1.144 -2.265
H15 0.929 1.412 0.488
H16 -0.789 -0.792 -0.902
H17 -2.342 -4.862 1.001
H18 -0.793 -5.326 1.703
H19 -2.036 -4.604 2.719